Conformers, computed (gas phase, atoms numbered as in the SMILES, hydrogens last, ±0.1 kcal/mol)

**N[C@@H]1CC[C@H](Cc2c[nH]cc2CC(=O)c2nnn[nH]2)CC1**

| conformer | shape | relative energy (kcal/mol) |
| --- | --- | --- |
| 1 | H22-N1-C2-C3 -60°; C4-C5-C6-C7 175°; C5-C6-C7-C8 -80°; C10-C11-C12-C13 -96°; C11-C12-C13-O14 -99°; N1 on C2 axial; C6 on C5 equatorial | 0.00 |
| 2 | H22-N1-C2-C3 -178°; C4-C5-C6-C7 63°; C5-C6-C7-C8 -101°; C10-C11-C12-C13 -95°; C11-C12-C13-O14 -99°; N1 on C2 axial; C6 on C5 equatorial | 0.34 |
| 3 | H22-N1-C2-C3 -59°; C4-C5-C6-C7 64°; C5-C6-C7-C8 -103°; C10-C11-C12-C13 -98°; C11-C12-C13-O14 -99°; N1 on C2 axial; C6 on C5 equatorial | 0.38 |
| 4 | H22-N1-C2-C3 -61°; C4-C5-C6-C7 -63°; C5-C6-C7-C8 -87°; C10-C11-C12-C13 -99°; C11-C12-C13-O14 -101°; N1 on C2 axial; C6 on C5 equatorial | 0.69 |
| 5 | H22-N1-C2-C3 -177°; C4-C5-C6-C7 -61°; C5-C6-C7-C8 -90°; C10-C11-C12-C13 -63°; C11-C12-C13-O14 97°; N1 on C2 axial; C6 on C5 equatorial | 1.39 |

**CSc1occ(B(O)O)c1[C@H](F)Sc1cnsn1**

| conformer | shape | relative energy (kcal/mol) |
| --- | --- | --- |
| 1 | C1-S2-C3-O4 -69°; C5-C6-B7-O8 -173°; C6-B7-O8-H23 -179°; C6-B7-O9-H24 3°; C6-C10-C11-F12 -131° | 0.00 |
| 2 | C1-S2-C3-O4 -69°; C5-C6-B7-O8 -170°; C6-B7-O8-H23 -179°; C6-B7-O9-H24 -178°; C6-C10-C11-F12 53° | 1.67 |
| 3 | C1-S2-C3-O4 -60°; C5-C6-B7-O8 -167°; C6-B7-O8-H23 179°; C6-B7-O9-H24 -176°; C6-C10-C11-F12 34° | 3.26 |
| 4 | C1-S2-C3-O4 -73°; C5-C6-B7-O8 173°; C6-B7-O8-H23 -177°; C6-B7-O9-H24 179°; C6-C10-C11-F12 -133° | 3.65 |
| 5 | C1-S2-C3-O4 92°; C5-C6-B7-O8 179°; C6-B7-O8-H23 -177°; C6-B7-O9-H24 180°; C6-C10-C11-F12 -136° | 4.35 |

**CC(C)(C)c1ccc(Br)[nH]1**

| conformer | shape | relative energy (kcal/mol) |
| --- | --- | --- |
| 1 | C1-C2-C5-C6 0° | 0.00 |
| 2 | C1-C2-C5-C6 180° | 0.89 |

**Cc1c(C=O)sc([Si](C)(C)C)c1P(C)C**

| conformer | shape | relative energy (kcal/mol) |
| --- | --- | --- |
| 1 | C2-C3-C4-O5 4°; S6-C7-Si8-C9 -1°; C7-C12-P13-C14 135° | 0.00 |
| 2 | C2-C3-C4-O5 180°; S6-C7-Si8-C9 -14°; C7-C12-P13-C14 -72° | 3.57 |
| 3 | C2-C3-C4-O5 -1°; S6-C7-Si8-C9 -12°; C7-C12-P13-C14 30° | 4.16 |